## Calculated vibrations (isolated molecules, harmonic)

### CN(C/C=N\O)c1cccc2c1CCC[C@H](S)C2, C14H20N2OS

Frequencies (harmonic, cm-1): 20, 32, 60, 80, 115, 120, 138, 177, 183, 213, 217, 228, 256, 278, 292, 314, 324, 372, 391, 405, 409, 448, 472, 493, 511, 534, 550, 575, 630, 667, 704, 738, 760, 791, 820, 845, 846, 857, 866, 908, 914, 918, 950, 973, 986, 998, 1017, 1048, 1061, 1091, 1093, 1113, 1130, 1142, 1157, 1168, 1190, 1209, 1223, 1234, 1248, 1250, 1265, 1285, 1296, 1311, 1323, 1330, 1337, 1363, 1365, 1373, 1385, 1393, 1409, 1459, 1482, 1485, 1490, 1496, 1501, 1503, 1508, 1512, 1523, 1633, 1638, 1717, 2690, 2973, 2983, 3011, 3016, 3018, 3026, 3047, 3052, 3071, 3083, 3084, 3101, 3116, 3149, 3175, 3188, 3192, 3208, 3846
Zero-point energy: 201.8 kcal/mol
Entropy at 298.15 K (vibrations below 60 cm^-1 counted as 60): 559.8 J/(mol K)
Rotational constants (GHz): 0.921, 0.178, 0.160

### CN(C/C=N\O)c1cnc(O)s1, C6H9N3O2S

Frequencies (harmonic, cm-1): 22, 44, 62, 136, 171, 187, 213, 256, 341, 344, 365, 396, 404, 447, 482, 511, 528, 592, 609, 656, 700, 719, 759, 801, 835, 920, 953, 1006, 1078, 1115, 1127, 1156, 1213, 1240, 1242, 1306, 1319, 1349, 1370, 1397, 1406, 1458, 1476, 1497, 1518, 1594, 1606, 1707, 2981, 3051, 3092, 3107, 3140, 3175, 3247, 3789, 3849
Zero-point energy: 100.2 kcal/mol
Entropy at 298.15 K (vibrations below 60 cm^-1 counted as 60): 456.5 J/(mol K)
Rotational constants (GHz): 1.568, 0.457, 0.396

### CN(C/C=N/O)c1cnncc1NC(=O)CNO, C9H14N6O3

Frequencies (harmonic, cm-1): 45, 46, 65, 72, 100, 106, 125, 137, 150, 164, 194, 226, 235, 246, 274, 286, 337, 363, 380, 408, 430, 463, 494, 526, 563, 571, 592, 625, 680, 699, 715, 780, 796, 805, 867, 885, 893, 925, 947, 956, 966, 987, 1013, 1024, 1047, 1064, 1072, 1102, 1146, 1155, 1180, 1201, 1250, 1275, 1277, 1285, 1300, 1304, 1364, 1372, 1379, 1411, 1453, 1453, 1462, 1467, 1485, 1501, 1503, 1521, 1523, 1538, 1606, 1630, 1712, 1779, 2970, 2989, 3050, 3071, 3091, 3104, 3131, 3135, 3175, 3242, 3509, 3543, 3576, 3804
Zero-point energy: 159.2 kcal/mol
Entropy at 298.15 K (vibrations below 60 cm^-1 counted as 60): 562.5 J/(mol K)
Rotational constants (GHz): 0.490, 0.372, 0.234

### CN(C/C=N\O)c1cnncc1NC(=O)CNO, C9H14N6O3

Frequencies (harmonic, cm-1): 24, 32, 41, 65, 84, 87, 101, 124, 165, 199, 213, 232, 255, 268, 286, 293, 320, 340, 362, 374, 414, 479, 483, 505, 515, 542, 582, 627, 632, 691, 705, 723, 786, 811, 832, 858, 890, 918, 924, 944, 955, 966, 978, 1014, 1058, 1073, 1092, 1143, 1145, 1154, 1182, 1225, 1227, 1261, 1283, 1296, 1310, 1314, 1332, 1349, 1366, 1380, 1386, 1408, 1447, 1463, 1479, 1500, 1501, 1511, 1524, 1536, 1603, 1628, 1709, 1759, 2987, 2989, 3073, 3091, 3115, 3127, 3140, 3193, 3202, 3250, 3471, 3537, 3841, 3842
Zero-point energy: 158.9 kcal/mol
Entropy at 298.15 K (vibrations below 60 cm^-1 counted as 60): 568.1 J/(mol K)
Rotational constants (GHz): 0.510, 0.359, 0.251

### CN(C/C=N\O)c1ncn[nH]1, C5H9N5O

Frequencies (harmonic, cm-1): 71, 85, 118, 129, 154, 214, 247, 286, 356, 400, 444, 503, 572, 588, 643, 678, 689, 758, 868, 900, 905, 945, 976, 987, 1058, 1091, 1107, 1158, 1183, 1219, 1280, 1295, 1307, 1323, 1357, 1394, 1405, 1450, 1462, 1498, 1503, 1523, 1553, 1639, 1705, 3010, 3075, 3103, 3135, 3167, 3181, 3269, 3588, 3838
Zero-point energy: 100.6 kcal/mol
Entropy at 298.15 K (vibrations below 60 cm^-1 counted as 60): 419.2 J/(mol K)
Rotational constants (GHz): 1.629, 0.987, 0.671

### CN(C/C=N/O)c1nncs1, C5H8N4OS

Frequencies (harmonic, cm-1): 41, 48, 81, 135, 148, 197, 221, 281, 291, 373, 398, 413, 505, 558, 573, 596, 636, 683, 762, 790, 886, 900, 953, 974, 1030, 1069, 1096, 1149, 1165, 1222, 1254, 1270, 1326, 1364, 1383, 1441, 1459, 1470, 1475, 1499, 1508, 1565, 1698, 3016, 3083, 3098, 3138, 3141, 3148, 3247, 3842
Zero-point energy: 89.5 kcal/mol
Entropy at 298.15 K (vibrations below 60 cm^-1 counted as 60): 439.3 J/(mol K)
Rotational constants (GHz): 1.939, 0.532, 0.479